Bond lengths and angles of C=C/C=C(\C(=O)[C@@H]1CO1)C1CCC1 (calculated, isolated molecules, atoms numbered as in the SMILES, hydrogens last)

| bond | length (Å) |
| --- | --- |
| C1=C2 | 1.340 |
| C2-C3 | 1.452 |
| C3=C4 | 1.347 |
| C4-C5 | 1.494 |
| C5=O6 | 1.215 |
| C5-C7 | 1.500 |
| C7-C8 | 1.470 |
| C8-O9 | 1.422 |
| C4-C10 | 1.500 |
| C10-C11 | 1.549 |
| C11-C12 | 1.544 |
| C12-C13 | 1.545 |
| O9-C7 | 1.425 |
| C13-C10 | 1.545 |
| C1-H14 | 1.082 |
| C1-H15 | 1.080 |
| C2-H16 | 1.081 |
| C3-H17 | 1.086 |
| C7-H18 | 1.083 |
| C8-H19 | 1.081 |
| C8-H20 | 1.083 |
| C10-H21 | 1.090 |
| C11-H22 | 1.091 |
| C11-H23 | 1.088 |
| C12-H24 | 1.089 |
| C12-H25 | 1.087 |
| C13-H26 | 1.090 |
| C13-H27 | 1.088 |

| angle | value (degrees) |
| --- | --- |
| C1-C2-C3 | 121.9 |
| C2-C3-C4 | 127.0 |
| C3-C4-C5 | 120.3 |
| C3-C4-C10 | 121.9 |
| C5-C4-C10 | 117.7 |
| C4-C5-O6 | 122.8 |
| C4-C5-C7 | 119.6 |
| O6-C5-C7 | 117.6 |
| C5-C7-C8 | 118.8 |
| C5-C7-O9 | 119.5 |
| C8-C7-O9 | 58.8 |
| C7-C8-O9 | 59.0 |
| C8-O9-C7 | 62.2 |
| C4-C10-C11 | 118.7 |